# Vibrations of O=[N+]([O-])[C@@H]1OC[C@@H](C[C@@H]2C[C@@H](/C=C/C3CCCCC3)CCS2)CS1, C18H29NO3S2, computed (isolated molecules, harmonic)

Harmonic vibrations (cm^-1): 14, 19, 33, 40, 43, 49, 65, 84, 101, 113, 132, 171, 185, 210, 219, 233, 243, 255, 266, 306, 311, 328, 347, 358, 369, 375, 385, 410, 429, 439, 450, 483, 494, 504, 547, 579, 580, 691, 699, 710, 724, 738, 752, 788, 798, 813, 817, 824, 844, 860, 878, 888, 891, 908, 910, 929, 940, 942, 960, 973, 988, 993, 1000, 1004, 1048, 1053, 1066, 1076, 1087, 1091, 1116, 1120, 1135, 1139, 1145, 1167, 1172, 1182, 1188, 1201, 1207, 1223, 1240, 1248, 1265, 1285, 1292, 1292, 1296, 1302, 1308, 1313, 1321, 1327, 1332, 1332, 1337, 1354, 1365, 1368, 1375, 1377, 1384, 1387, 1387, 1389, 1390, 1397, 1402, 1404, 1430, 1469, 1477, 1482, 1485, 1485, 1488, 1489, 1492, 1496, 1507, 1509, 1626, 1718, 3000, 3002, 3005, 3013, 3016, 3018, 3022, 3023, 3026, 3032, 3044, 3056, 3063, 3065, 3066, 3070, 3070, 3074, 3075, 3078, 3079, 3080, 3082, 3106, 3108, 3117, 3123, 3130, 3140
Zero-point energy: 287.7 kcal/mol
Entropy at 298.15 K (vibrations below 60 cm^-1 counted as 60): 679.8 J/(mol K)
Rotational constants (GHz): 0.208, 0.164, 0.105